Bonds broken and formed (calculated, isolated molecules, 298.15 K, bond dissociation enthalpies in kcal/mol, machine-learned potential, ±0.6 kcal/mol):

CSc1ccc2nc(S(C)(=O)=O)[nH]c2c1 + O (water) → CS(=O)(=O)c1nc2ccc(O)cc2[nH]1 + CS (methanethiol)
Broken: C-S in CSc1ccc2nc(S(C)(=O)=O)[nH]c2c1 86.8, O-H in O (water) 118.6
Formed: C-O in CS(=O)(=O)c1nc2ccc(O)cc2[nH]1 111.4, S-H in CS (methanethiol) 86.1
ΔH = 205.4 - 197.5 = 7.9 kcal/mol